Calculated tautomers (isolated molecules, 298.15 K, machine-learned potential, ±0.5 kcal/mol):

tautomer A                 tautomer B                 ΔH (A to B) (kcal/mol)  ΔG (A to B) (kcal/mol)
C=C(O)OCCCOC(=C)O          CC(=O)OCCCOC(C)=O          -53.1                   -52.4
C=C(O)OCCCOC(C)=O          CC(=O)OCCCOC(C)=O          -26.8                   -25.8
N=C(S)C(O)OCCl             NC(S)C(=O)OCCl             -14.0                   -14.3
NC(=S)C(O)OCCl             NC(S)C(=O)OCCl             -4.6                    -5.4
NC(S)=C(O)OCCl             NC(S)C(=O)OCCl             -20.2                   -20.2
N=C(O)C1=C(O)CCC(CO)C1     NC(=O)C1CC(CO)CCC1=O       -13.6                   -13.2
N=C(O)C1CC(CO)CC=C1O       NC(=O)C1CC(CO)CCC1=O       -22.7                   -23.0
NC(O)=C1CC(CO)CC=C1O       NC(=O)C1CC(CO)CCC1=O       -26.2                   -25.2
NC(=O)C1CC(CO)CC=C1O       NC(=O)C1CC(CO)CCC1=O       -9.2                    -8.3
CN(C)c1cnc(C(C)(C)C)[nH]1  CN(C)c1c[nH]c(C(C)(C)C)n1  -3.4                    -3.4
CCN=C(O)NCC                CCNC(=O)NCC                -16.8                   -16.8
CC(O)=NCC(C)CF             CC(=O)NCC(C)CF             -13.2                   -13.1
C=C(O)NCC(C)CF             CC(=O)NCC(C)CF             -25.4                   -26.1
OCCc1ccnc(O)c1             O=c1cc(CCO)cc[nH]1         0.6                     0.5